## Computed geometry of OCC[C@@](/C=N\O)(CO)c1ccn[nH]1, C8H13N3O3 (gas phase, Å, at the energy minimum)

Rotational constants (GHz): 1.020, 0.551, 0.430

27
C8H13N3O3
C -0.77 -1.13 0.33
N -2.57 -2.13 1.24
O -1.30 1.88 1.62
O 2.11 1.32 -2.21
H 1.10 -1.02 -1.60
H 3.37 0.02 -1.32
H 2.67 1.20 -0.22
H -1.71 1.03 -0.62
O -0.13 2.30 -0.97
N -1.89 -0.99 1.08
C 0.56 0.67 1.32
H 0.02 -2.96 -0.62
N -0.02 1.49 2.10
C -0.72 -2.47 -0.02
C -1.87 -3.04 0.57
H -2.21 -0.14 1.51
C 1.40 -0.49 -0.69
H -0.61 0.59 -1.93
H 1.86 -1.22 -0.03
H 1.45 1.96 -1.93
C 0.13 0.04 0.00
H -2.20 -4.06 0.54
H 1.52 0.36 1.71
C 2.45 0.55 -1.07
H -1.59 2.48 2.31
C -0.66 0.99 -0.92
H -0.40 2.75 -0.17